Calculated forces (kcal/mol/Å, ±0.2) and positions (Å), distorted molecules. Atoms in the order of the SMILES, hydrogens last

# COCO/C=C/CC(=O)O

Energy above the relaxed shape: 18.8 kcal/mol

atom Fx Fy Fz x y z
C1 0.2 0.9 -0.2 1.707 -2.868 0.268
O2 0.3 -0.4 0.1 0.461 -2.255 0.554
C3 1.0 0.5 -0.9 -0.306 -2.050 -0.584
O4 -0.7 -1.7 -0.2 0.269 -1.139 -1.497
C5 -0.1 0.0 1.3 0.249 0.175 -1.136
C6 3.5 -0.2 -2.4 -0.081 0.689 0.048
C7 5.3 -22.3 -2.6 -0.093 2.165 0.266
C8 45.5 -41.0 -17.1 -1.444 2.680 0.693
O9 -8.3 18.8 4.3 -2.420 2.016 0.917
O10 -145.9 63.2 48.9 -1.259 3.975 0.761
H11 -0.1 -0.3 -0.1 1.559 -3.814 -0.259
H12 -0.3 -0.3 0.3 2.337 -2.217 -0.339
H13 -0.2 0.0 0.0 2.190 -3.057 1.221
H14 -0.2 0.2 0.1 -0.411 -2.975 -1.156
H15 -0.3 -0.1 0.0 -1.271 -1.676 -0.247
H16 0.2 0.1 -0.1 0.547 0.798 -1.968
H17 -0.2 -0.3 0.4 -0.344 0.055 0.881
H18 -0.3 -1.2 0.0 0.203 2.708 -0.633
H19 -0.5 -1.1 -0.5 0.612 2.464 1.047
H20 101.1 -14.7 -31.5 -2.324 4.273 1.106

# Nc1ccc(/C=C/[C@H](C=O)c2ccncc2)cc1

Energy above the relaxed shape: 42.0 kcal/mol

atom Fx Fy Fz x y z
N1 102.7 -45.0 -72.6 2.455 0.274 5.247
C2 20.4 -32.6 -44.9 1.909 0.096 3.975
C3 -4.9 37.2 94.6 0.621 0.476 3.662
C4 -61.5 20.3 -24.2 0.031 0.338 2.470
C5 5.9 -18.2 -34.1 0.688 -0.189 1.408
C6 -14.5 36.7 21.9 0.008 -0.354 0.104
C7 -67.6 6.8 -40.6 0.518 -1.014 -0.926
C8 28.4 35.6 73.7 -0.266 -1.118 -2.310
C9 -93.0 -18.8 -93.2 0.744 -0.967 -3.367
O10 109.0 8.4 32.4 1.899 -0.945 -3.323
C11 11.2 6.5 -17.4 -1.336 -0.056 -2.415
C12 -42.8 -77.9 11.3 -2.661 -0.364 -2.468
C13 67.2 54.4 -18.5 -3.673 0.570 -2.582
N14 -27.5 -26.3 0.8 -3.331 1.879 -2.775
C15 -59.6 52.6 5.4 -2.022 2.186 -2.817
C16 79.4 -42.6 11.6 -1.048 1.307 -2.607
C17 60.8 -39.8 -33.6 1.997 -0.584 1.630
C18 -120.9 60.8 21.4 2.648 -0.529 2.865
H19 -52.0 43.6 11.9 3.302 -0.406 5.323
H20 -39.5 -3.8 48.8 1.863 0.303 5.994
H21 7.2 -14.2 -22.4 0.077 0.991 4.503
H22 18.8 -7.3 3.7 -1.013 0.696 2.334
H23 29.5 -26.7 -2.8 -0.947 0.268 0.033
H24 31.4 -17.2 1.9 1.395 -1.572 -0.874
H25 -12.5 -10.8 -4.2 -0.648 -2.118 -2.394
H26 -7.8 7.1 21.8 0.326 -1.024 -4.438
H27 16.7 34.9 -0.1 -3.007 -1.453 -2.404
H28 -33.6 -0.8 3.0 -4.667 0.262 -2.667
H29 5.7 -15.9 -2.2 -1.854 3.268 -2.934
H30 -15.4 -2.3 -2.3 0.009 1.629 -2.575
H31 -27.0 23.5 42.0 2.599 -1.054 0.739
H32 85.5 -28.4 6.8 3.596 -0.794 3.014

# O=CC[C@H](O)Br

Energy above the relaxed shape: 4.3 kcal/mol

atom Fx Fy Fz x y z
O1 -14.0 4.0 12.5 0.710 0.649 -1.669
C2 -13.9 25.6 -40.2 -0.278 0.938 -1.015
C3 5.0 -14.7 26.6 -0.547 0.470 0.361
C4 31.2 11.9 -40.2 0.203 -0.804 0.729
O5 -11.1 16.1 -36.6 1.582 -0.727 0.548
Br6 -2.2 -1.5 -2.3 -0.571 -2.304 -0.314
H7 26.0 -22.0 15.6 -1.080 1.643 -1.482
H8 -4.2 6.9 -4.2 -1.602 0.267 0.526
H9 -2.4 -3.2 -7.7 -0.242 1.256 1.078
H10 -12.1 -8.8 41.8 0.061 -1.116 1.706
H11 -2.5 -14.3 34.6 1.702 -0.351 -0.380

# C=CO[C@H](/C=C\Cc1ccccc1)c1ccco1

Energy above the relaxed shape: 6.7 kcal/mol

atom Fx Fy Fz x y z
C1 0.2 -0.4 -0.6 -0.762 -1.171 -2.427
C2 0.0 0.0 -0.4 0.528 -1.471 -2.586
O3 -0.1 -0.1 0.0 1.581 -1.096 -1.815
C4 -0.2 0.4 -0.4 1.273 -0.269 -0.692
C5 0.2 -0.1 0.0 0.978 1.141 -1.138
C6 0.2 -0.7 0.0 0.267 2.022 -0.434
C7 0.1 -0.4 1.1 -0.376 1.731 0.901
C8 -5.0 -4.4 -0.2 -1.604 0.856 0.778
C9 0.2 -0.1 0.0 -2.656 1.228 -0.062
C10 4.4 -2.6 4.1 -3.770 0.413 -0.207
C11 15.5 -26.7 25.6 -3.850 -0.793 0.484
C12 8.1 140.2 -81.2 -2.818 -1.244 1.371
C13 -19.7 -33.3 8.9 -1.700 -0.345 1.475
C14 -0.3 0.0 0.2 2.429 -0.333 0.239
C15 0.5 0.2 -0.6 2.573 -0.887 1.469
C16 0.2 -0.4 1.1 3.913 -0.599 1.884
C17 0.7 0.4 -0.5 4.470 0.107 0.871
O18 -0.4 -0.2 0.2 3.581 0.285 -0.140
H19 -0.1 0.0 0.2 -1.147 -0.543 -1.639
H20 0.3 0.2 0.4 -1.464 -1.579 -3.139
H21 -0.2 0.3 0.4 0.874 -2.093 -3.400
H22 0.1 0.0 0.1 0.414 -0.691 -0.162
H23 0.0 0.0 0.3 1.414 1.422 -2.090
H24 -0.1 0.5 -0.1 0.135 3.014 -0.846
H25 -0.2 0.1 -0.1 0.343 1.244 1.563
H26 0.0 -0.4 -0.2 -0.651 2.673 1.378
H27 -0.1 0.1 -0.1 -2.592 2.156 -0.616
H28 0.2 -1.2 0.9 -4.574 0.714 -0.865
H29 -2.6 1.7 -2.4 -4.712 -1.434 0.363
H30 -4.3 -75.4 43.6 -2.866 -2.103 1.869
H31 3.2 2.4 0.2 -0.893 -0.642 2.134
H32 -0.3 -0.2 0.3 1.822 -1.441 2.003
H33 -0.1 0.2 -0.5 4.392 -0.880 2.805
H34 -0.2 -0.1 0.1 5.444 0.535 0.718

# C#CC(=O)CC(=O)COC

Energy above the relaxed shape: 85.9 kcal/mol

atom Fx Fy Fz x y z
C1 0.2 -0.1 -0.5 -0.019 -1.535 -3.357
C2 -1.6 -1.9 0.8 -0.466 -1.110 -2.321
C3 2.2 -21.7 -26.1 -0.998 -0.558 -1.085
O4 2.1 4.2 0.5 -1.514 -1.263 -0.247
C5 32.8 -46.4 -89.5 -0.902 0.943 -0.943
C6 -258.1 249.4 112.0 -0.805 1.137 0.393
O7 118.1 -110.5 -48.4 -1.896 2.166 0.853
C8 62.0 -49.5 39.6 -0.107 0.748 1.497
O9 41.3 -25.2 16.8 1.013 0.235 0.819
C10 5.9 -1.9 -1.9 1.770 -0.630 1.639
H11 0.1 0.2 0.0 0.369 -1.931 -4.264
H12 -2.0 5.8 17.4 -1.691 1.406 -1.537
H13 4.3 -4.5 -15.8 0.064 1.273 -1.327
H14 -7.6 4.2 -7.7 0.175 1.503 2.237
H15 -0.1 -2.0 2.4 -0.658 -0.051 2.006
H16 -0.3 0.1 -0.2 1.171 -1.492 1.944
H17 0.8 -0.8 0.9 2.620 -0.967 1.054
H18 0.0 0.3 -0.2 2.128 -0.111 2.532

# COc1ccc(/C=N\N)cc1

Energy above the relaxed shape: 6.9 kcal/mol

atom Fx Fy Fz x y z
C1 -54.0 11.2 38.7 -2.382 -2.730 0.268
O2 56.2 7.0 -11.7 -1.043 -2.741 0.069
C3 12.7 -27.4 3.8 -0.376 -1.537 0.102
C4 -7.1 27.8 -3.1 -0.995 -0.333 0.336
C5 13.2 -7.7 0.0 -0.230 0.843 0.336
C6 -36.6 39.6 5.2 1.168 0.807 0.143
C7 19.7 -40.4 15.3 2.006 2.044 0.178
N8 24.7 1.0 9.3 1.744 3.219 -0.228
N9 -40.2 -12.5 -35.0 0.534 3.488 -0.745
C10 42.5 -28.1 -6.6 1.742 -0.421 -0.032
C11 -41.3 14.3 -0.6 1.033 -1.601 -0.051
H12 4.0 -7.5 -23.5 -2.636 -2.316 1.295
H13 4.3 5.3 -5.4 -2.749 -3.761 0.262
H14 0.2 -3.9 -0.1 -2.918 -2.124 -0.472
H15 6.5 -5.5 1.5 -2.071 -0.226 0.456
H16 -4.0 1.8 -0.3 -0.701 1.789 0.540
H17 -16.6 12.6 -9.5 3.015 1.852 0.609
H18 15.7 20.7 19.9 0.077 2.696 -1.274
H19 -2.0 3.3 1.7 0.640 4.264 -1.380
H20 -9.0 0.9 1.2 2.829 -0.478 -0.166
H21 11.3 -12.5 -0.5 1.458 -2.555 -0.239